## Conformers of CC(C)c1cc(C#N)nc(C(C)C)n1 (calculated, isolated molecules, atoms numbered as in the SMILES, hydrogens last, ±0.1 kcal/mol)

conformer: shape | energy above the lowest (kcal/mol)
- 1: C1-C2-C4-C5 119°; N9-C10-C11-C12 -118° | 0.00
- 2: C1-C2-C4-C5 119°; N9-C10-C11-C12 61° | 0.08
- 3: C1-C2-C4-C5 -62°; N9-C10-C11-C12 -118° | 0.77
- 4: C1-C2-C4-C5 -62°; N9-C10-C11-C12 -62° | 0.84